**Computed bond lengths and angles (isolated molecules, atoms numbered as in the SMILES, hydrogens last)**

**C(=CCOc1ccccc1)=Cc1cccs1**

{"bond": "C1=C2", "length_angstrom": 1.306}
{"bond": "C2-C3", "length_angstrom": 1.506}
{"bond": "C3-O4", "length_angstrom": 1.419}
{"bond": "O4-C5", "length_angstrom": 1.365}
{"bond": "C5:C6", "length_angstrom": 1.392}
{"bond": "C6:C7", "length_angstrom": 1.395}
{"bond": "C7:C8", "length_angstrom": 1.386}
{"bond": "C8:C9", "length_angstrom": 1.394}
{"bond": "C9:C10", "length_angstrom": 1.385}
{"bond": "C1=C11", "length_angstrom": 1.314}
{"bond": "C11-C12", "length_angstrom": 1.460}
{"bond": "C12:C13", "length_angstrom": 1.373}
{"bond": "C13:C14", "length_angstrom": 1.418}
{"bond": "C14:C15", "length_angstrom": 1.368}
{"bond": "C15:S16", "length_angstrom": 1.709}
{"bond": "C10:C5", "length_angstrom": 1.396}
{"bond": "S16:C12", "length_angstrom": 1.722}
{"bond": "C2-H17", "length_angstrom": 1.085}
{"bond": "C3-H18", "length_angstrom": 1.088}
{"bond": "C3-H19", "length_angstrom": 1.091}
{"bond": "C6-H20", "length_angstrom": 1.079}
{"bond": "C7-H21", "length_angstrom": 1.081}
{"bond": "C8-H22", "length_angstrom": 1.080}
{"bond": "C9-H23", "length_angstrom": 1.081}
{"bond": "C10-H24", "length_angstrom": 1.081}
{"bond": "C11-H25", "length_angstrom": 1.084}
{"bond": "C13-H26", "length_angstrom": 1.080}
{"bond": "C14-H27", "length_angstrom": 1.079}
{"bond": "C15-H28", "length_angstrom": 1.076}

{"angle": "C2-C1-C11", "value_degrees": 177.9}
{"angle": "C1-C2-C3", "value_degrees": 123.1}
{"angle": "C2-C3-O4", "value_degrees": 111.8}
{"angle": "C3-O4-C5", "value_degrees": 118.1}
{"angle": "O4-C5-C6", "value_degrees": 124.9}
{"angle": "O4-C5-C10", "value_degrees": 115.1}
{"angle": "C6-C5-C10", "value_degrees": 120.0}
{"angle": "C5-C6-C7", "value_degrees": 119.2}
{"angle": "C6-C7-C8", "value_degrees": 121.1}
{"angle": "C7-C8-C9", "value_degrees": 119.2}
{"angle": "C8-C9-C10", "value_degrees": 120.5}
{"angle": "C9-C10-C5", "value_degrees": 120.0}
{"angle": "C1-C11-C12", "value_degrees": 123.7}
{"angle": "C11-C12-C13", "value_degrees": 129.4}

**C(=CCc1ccco1)=Cc1cccs1**

{"bond": "C1=C2", "length_angstrom": 1.307}
{"bond": "C2-C3", "length_angstrom": 1.505}
{"bond": "C3-C4", "length_angstrom": 1.490}
{"bond": "C4:C5", "length_angstrom": 1.357}
{"bond": "C5:C6", "length_angstrom": 1.434}
{"bond": "C6:C7", "length_angstrom": 1.353}
{"bond": "C7:O8", "length_angstrom": 1.362}
{"bond": "C1=C9", "length_angstrom": 1.314}
{"bond": "C9-C10", "length_angstrom": 1.457}
{"bond": "C10:C11", "length_angstrom": 1.371}
{"bond": "C11:C12", "length_angstrom": 1.421}
{"bond": "C12:C13", "length_angstrom": 1.365}
{"bond": "C13:S14", "length_angstrom": 1.714}
{"bond": "O8:C4", "length_angstrom": 1.363}
{"bond": "S14:C10", "length_angstrom": 1.723}
{"bond": "C2-H15", "length_angstrom": 1.085}
{"bond": "C3-H16", "length_angstrom": 1.092}
{"bond": "C3-H17", "length_angstrom": 1.091}
{"bond": "C5-H18", "length_angstrom": 1.076}
{"bond": "C6-H19", "length_angstrom": 1.075}
{"bond": "C7-H20", "length_angstrom": 1.074}
{"bond": "C9-H21", "length_angstrom": 1.084}
{"bond": "C11-H22", "length_angstrom": 1.080}
{"bond": "C12-H23", "length_angstrom": 1.079}
{"bond": "C13-H24", "length_angstrom": 1.077}

{"angle": "C2-C1-C9", "value_degrees": 178.0}
{"angle": "C1-C2-C3", "value_degrees": 123.8}
{"angle": "C2-C3-C4", "value_degrees": 111.0}
{"angle": "C3-C4-C5", "value_degrees": 133.4}
{"angle": "C3-C4-O8", "value_degrees": 116.4}
{"angle": "C5-C4-O8", "value_degrees": 110.2}
{"angle": "C4-C5-C6", "value_degrees": 106.3}
{"angle": "C5-C6-C7", "value_degrees": 106.1}
{"angle": "C6-C7-O8", "value_degrees": 110.6}
{"angle": "C7-O8-C4", "value_degrees": 106.9}
{"angle": "C1-C9-C10", "value_degrees": 124.4}
{"angle": "C9-C10-C11", "value_degrees": 126.9}
{"angle": "C9-C10-S14", "value_degrees": 122.2}
{"angle": "C11-C10-S14", "value_degrees": 110.9}